Vibrations (calculated, gas phase, harmonic)

**CP(C)[C@@](N)(C#N)CCc1ccccc1, C12H17N2P**

Harmonic vibrations (cm^-1): 20, 30, 53, 73, 92, 132, 138, 178, 179, 210, 216, 237, 257, 262, 298, 335, 340, 353, 404, 410, 493, 512, 563, 595, 629, 687, 706, 716, 734, 765, 774, 824, 836, 837, 859, 882, 898, 927, 928, 977, 985, 988, 1005, 1019, 1050, 1056, 1088, 1108, 1137, 1173, 1198, 1217, 1237, 1283, 1310, 1320, 1330, 1336, 1347, 1366, 1384, 1465, 1471, 1477, 1482, 1485, 1489, 1505, 1534, 1633, 1645, 1654, 2272, 3029, 3030, 3035, 3040, 3077, 3096, 3118, 3122, 3134, 3145, 3166, 3168, 3186, 3196, 3208, 3487, 3582
Zero-point energy: 701.1 kJ/mol
Entropy at 298.15 K (vibrations below 60 cm^-1 counted as 60): 541.5 J/(mol K)
Rotational constants (GHz): 1.158, 0.239, 0.238

**CP(C)C[C@@](N)(C#N)B(O)O, C5H12BN2O2P**

Harmonic vibrations (cm^-1): 40, 46, 90, 99, 123, 164, 180, 197, 220, 238, 245, 286, 292, 327, 349, 422, 458, 539, 569, 577, 619, 660, 692, 699, 728, 741, 800, 838, 872, 892, 931, 946, 973, 1025, 1052, 1059, 1106, 1234, 1265, 1308, 1320, 1336, 1395, 1446, 1458, 1468, 1470, 1478, 1484, 1663, 2273, 3010, 3025, 3028, 3081, 3114, 3114, 3129, 3140, 3482, 3579, 3826, 3858
Zero-point energy: 479.0 kJ/mol
Entropy at 298.15 K (vibrations below 60 cm^-1 counted as 60): 485.7 J/(mol K)
Rotational constants (GHz): 1.404, 0.621, 0.521

**CP(C)C[C@@](N)(C#N)CN, C6H14N3P**

Harmonic vibrations (cm^-1): 30, 83, 119, 147, 160, 180, 197, 224, 232, 256, 270, 280, 297, 324, 368, 398, 488, 554, 598, 683, 710, 733, 786, 795, 836, 864, 888, 910, 932, 949, 970, 1001, 1075, 1107, 1146, 1201, 1238, 1288, 1321, 1337, 1348, 1367, 1422, 1452, 1467, 1469, 1478, 1482, 1495, 1658, 1664, 2288, 3021, 3026, 3029, 3035, 3090, 3091, 3115, 3115, 3128, 3140, 3471, 3506, 3561, 3599
Zero-point energy: 535.3 kJ/mol
Entropy at 298.15 K (vibrations below 60 cm^-1 counted as 60): 462.5 J/(mol K)
Rotational constants (GHz): 1.416, 0.875, 0.677

**CP(C)C[C@@](N)(Cl)C#N, C5H10ClN2P**

Harmonic vibrations (cm^-1): 50, 88, 105, 161, 187, 196, 212, 228, 242, 289, 338, 358, 384, 432, 478, 563, 608, 692, 729, 753, 790, 828, 835, 855, 920, 941, 975, 1012, 1184, 1245, 1285, 1320, 1335, 1360, 1448, 1468, 1469, 1478, 1483, 1658, 2295, 3029, 3032, 3050, 3112, 3117, 3118, 3132, 3147, 3506, 3612
Zero-point energy: 389.6 kJ/mol
Entropy at 298.15 K (vibrations below 60 cm^-1 counted as 60): 440.8 J/(mol K)
Rotational constants (GHz): 1.821, 0.749, 0.645

**CS(=O)(=O)[C@@](N)(C#N)CBr, C4H7BrN2O2S**

Harmonic vibrations (cm^-1): 64, 78, 123, 125, 173, 181, 195, 249, 261, 304, 337, 361, 411, 446, 489, 542, 580, 666, 697, 786, 833, 884, 932, 979, 984, 1076, 1134, 1183, 1250, 1275, 1345, 1352, 1383, 1452, 1467, 1478, 1646, 2295, 3066, 3107, 3173, 3185, 3191, 3490, 3582
Zero-point energy: 315.9 kJ/mol
Entropy at 298.15 K (vibrations below 60 cm^-1 counted as 60): 448.1 J/(mol K)
Rotational constants (GHz): 1.561, 0.494, 0.450

**CS(=O)(=O)[C@@](N)(C#N)CC(F)(F)F, C5H7F3N2O2S**

Harmonic vibrations (cm^-1): 30, 65, 87, 126, 130, 175, 179, 189, 238, 251, 296, 310, 342, 358, 381, 421, 457, 493, 537, 544, 545, 599, 646, 750, 776, 822, 869, 897, 956, 980, 986, 1064, 1123, 1182, 1197, 1244, 1286, 1309, 1350, 1361, 1386, 1411, 1453, 1468, 1478, 1646, 2295, 3068, 3081, 3146, 3174, 3193, 3508, 3602
Zero-point energy: 355.6 kJ/mol
Entropy at 298.15 K (vibrations below 60 cm^-1 counted as 60): 481.9 J/(mol K)
Rotational constants (GHz): 1.211, 0.499, 0.450